Reaction thermochemistry, calculated (gas phase, 298.15 K, from a machine-learned potential, ±0.5 kcal/mol)

reaction,type,reaction enthalpy (kcal/mol),ΔG (kcal/mol)
FCC(F)CS + ClCl = FC(Cl)C(F)CS + Cl,chlorination of a saturated carbon,-29.5,-28.9
FCC(F)CS + C = CC(F)CF + CS,exchange of groups with methane,2.9,0.7